Isomers, computed (isolated molecules, 298.15 K):

C12H14O2 (±1 kJ/mol)

isomer	ΔH relative to the lowest isomer listed (kJ/mol)
Cc1ccc([C@H]2CC[C@@H]2C(=O)O)cc1	0
Cc1ccc([C@H]2CC[C@H]2C(=O)O)cc1	2

C13H25N (±3 kJ/mol)

isomer	ΔH relative to the lowest isomer listed (kJ/mol)
C1CCC[C@H]2CCNCCC[C@H]2CC1	101
C1CCC[C@H]2NCCCCC[C@H]2CC1	90
CC[C@H]1CC[C@@H]2CCCC[C@@]2(NC)C1	0
C=C[C@H](C)C1(C(C)(C)C)CCNCC1	136

C10H20N2O2 (±3 kJ/mol)

isomer	ΔH relative to the lowest isomer listed (kJ/mol)
CC(=O)N[C@H]1C[C@@H](CO)CC[C@H]1CN	35
CO/C(CNC(C)=O)=N/CC(C)(C)C	84
CO/C(CC(C)(C)C)=N/CNC(C)=O	77
CC(C)(C)[C@H]1CC[C@H](N)[C@@H]([N+](=O)[O-])C1	289
CC(=O)NCC(=O)N(C)CC(C)(C)C	5
CC(=O)NCN(C)C(=O)CC(C)(C)C	0